A relaxed molecule: computed positions (Å); atoms in the order of the SMILES, hydrogens last

atom x y z
O1 2.065 -0.843 -1.104
C2 0.911 -0.993 -0.784
C3 0.369 -2.232 -0.062
C4 1.266 -2.613 1.084
F5 1.232 -1.647 2.043
F6 0.826 -3.760 1.666
C7 -1.072 -1.880 0.299
C8 -1.479 -0.851 -0.769
C9 -0.222 -0.008 -0.995
C10 -0.082 1.116 0.026
C11 -1.048 2.319 -0.083
C12 0.132 3.232 0.322
C13 1.095 2.105 -0.112
H14 0.403 -3.052 -0.786
H15 2.302 -2.749 0.784
H16 -1.723 -2.750 0.313
H17 -1.102 -1.427 1.290
H18 -2.332 -0.249 -0.461
H19 -1.754 -1.367 -1.692
H20 -0.156 0.421 -1.997
H21 -0.106 0.712 1.041
H22 -1.939 2.321 0.542
H23 -1.336 2.484 -1.121
H24 0.218 4.194 -0.176
H25 0.160 3.384 1.399
H26 1.985 1.923 0.487
H27 1.389 2.209 -1.157

Bonds of each atom but hydrogen, with their lengths:
O1: C2 1.207
C2: O1 1.207, C3 1.533, C9 1.516
C3: C2 1.533, C4 1.504, C7 1.527, H14 1.094
C4: C3 1.504, F5 1.362, F6 1.359, H15 1.087
F5: C4 1.362
F6: C4 1.359
C7: C3 1.527, C8 1.538, H16 1.087, H17 1.090
C8: C7 1.538, C9 1.530, H18 1.089, H19 1.093
C9: C2 1.516, C8 1.530, C10 1.525, H20 1.092
C10: C9 1.525, C11 1.547, C13 1.544, H21 1.093
C11: C10 1.547, C12 1.546, H22 1.088, H23 1.090
C12: C11 1.546, C13 1.545, H24 1.087, H25 1.088
C13: C10 1.544, C12 1.545, H26 1.088, H27 1.091

Double bond: O1=C2

C3 [C@@H]: H14, C4, C7 clockwise seen from C2

SMILES: O=C1[C@@H](C(F)F)CC[C@H]1C1CCC1